A relaxed molecule: calculated positions (Å); atoms in the order of the SMILES, hydrogens last

23
C9H11FO2
O 1.760 0.562 4.198
C 1.842 1.513 3.468
O 1.875 2.783 3.920
C 1.944 1.469 1.964
C 1.683 0.109 1.408
C 0.794 -0.131 0.436
C 0.561 -1.456 -0.102
C -0.321 -1.780 -1.071
C -1.212 -0.862 -1.751
C -2.060 -1.242 -2.719
C -2.954 -0.291 -3.428
F -4.284 -0.676 -3.264
H 1.823 2.729 4.883
H 1.265 2.210 1.547
H 2.956 1.806 1.719
H 2.251 -0.711 1.832
H 0.222 0.698 0.037
H 1.161 -2.252 0.325
H -0.386 -2.818 -1.377
H -1.195 0.183 -1.465
H -2.111 -2.282 -3.022
H -2.848 0.718 -3.033
H -2.764 -0.282 -4.502

Bonds of each atom but hydrogen, with their lengths:
O1: C2 1.202
C2: O1 1.202, O3 1.348, C4 1.508
O3: C2 1.348, H13 0.966
C4: C2 1.508, C5 1.492, H14 1.088, H15 1.094
C5: C4 1.492, C6 1.339, H16 1.084
C6: C5 1.339, C7 1.449, H17 1.083
C7: C6 1.449, C8 1.350, H18 1.084
C8: C7 1.350, C9 1.449, H19 1.084
C9: C8 1.449, C10 1.342, H20 1.084
C10: C9 1.342, C11 1.485, H21 1.084
C11: C10 1.485, F12 1.394, H22 1.089, H23 1.091
F12: C11 1.394

Double bonds: O1=C2, C5=C6, C7=C8, C9=C10

SMILES: O=C(O)C/C=C/C=C\C=C\CF